**Computed conformers (gas phase, atoms numbered as in the SMILES, hydrogens last, machine-learned potential, ±0.1 kcal/mol)**

**N#CC[N@]1C[C@H]1N**

conformer: shape, energy above the lowest (kcal/mol)
- 1: C2-C3-N4-C5 37°; C5-C6-N7-H13 35°, 0.00
- 2: C2-C3-N4-C5 153°; C5-C6-N7-H13 151°, 0.56
- 3: C2-C3-N4-C5 -82°; C5-C6-N7-H13 31°, 0.81
- 4: C2-C3-N4-C5 35°; C5-C6-N7-H13 -84°, 0.99
- 5: C2-C3-N4-C5 -82°; C5-C6-N7-H13 -80°, 2.21

14
N#CC[N@]1C[C@H]1N conformer 1, 0.00 kcal/mol
N -1.619 -2.504 -0.269
C -1.623 -1.388 0.037
C -1.562 0.040 0.402
N -0.317 0.714 0.072
C 0.352 0.324 -1.180
C 0.933 -0.055 0.120
N 2.119 0.556 0.607
H -1.730 0.122 1.475
H -2.382 0.550 -0.102
H -0.096 -0.462 -1.777
H 0.778 1.148 -1.733
H 0.844 -1.099 0.398
H 2.152 1.529 0.332
H 2.151 0.524 1.617

14
N#CC[N@]1C[C@H]1N conformer 2, 0.56 kcal/mol
N -0.125 -2.020 -2.642
C -0.357 -1.745 -1.544
C -0.664 -1.366 -0.159
N 0.347 -0.449 0.338
C -0.142 0.448 1.399
C 0.087 0.968 0.040
N 1.162 1.847 -0.247
H -0.673 -2.265 0.457
H -1.676 -0.940 -0.143
H -1.164 0.324 1.736
H 0.579 0.660 2.176
H -0.794 1.161 -0.562
H 1.469 1.729 -1.203
H 1.952 1.647 0.352

14
N#CC[N@]1C[C@H]1N conformer 3, 0.81 kcal/mol
N -3.002 -1.966 0.228
C -2.329 -1.033 0.122
C -1.466 0.149 0.013
N -0.143 -0.231 -0.455
C 0.740 -0.738 0.610
C 0.948 0.611 0.060
N 2.067 0.911 -0.759
H -1.448 0.638 0.995
H -1.912 0.841 -0.700
H 1.396 -1.541 0.306
H 0.324 -0.832 1.605
H 0.640 1.444 0.682
H 2.340 0.099 -1.295
H 1.847 1.649 -1.414

14
N#CC[N@]1C[C@H]1N conformer 4, 0.99 kcal/mol
N 0.667 2.901 -0.414
C -0.109 2.068 -0.616
C -1.061 0.961 -0.825
N -0.739 -0.265 -0.116
C -0.121 -0.161 1.214
C 0.645 -0.641 0.029
N 0.939 -2.006 -0.273
H -1.104 0.744 -1.891
H -2.047 1.298 -0.510
H 0.109 0.829 1.591
H -0.496 -0.873 1.935
H 1.387 0.050 -0.357
H 1.766 -2.312 0.222
H 0.165 -2.592 0.011

**N#CC[N@]1C[C@@H]1N**

- 1: C2-C3-N4-C5 147°; C5-C6-N7-H13 74°, 0.00
- 2: C2-C3-N4-C5 -79°; C5-C6-N7-H13 64°, 0.70
- 3: C2-C3-N4-C5 17°; C5-C6-N7-H13 -22°, 1.05
- 4: C2-C3-N4-C5 146°; C5-C6-N7-H13 -145°, 1.48
- 5: C2-C3-N4-C5 -78°; C5-C6-N7-H13 -19°, 2.33

14
N#CC[N@]1C[C@@H]1N conformer 1, 0.00 kcal/mol
N -0.179 3.169 -0.206
C 0.124 2.186 0.320
C 0.506 0.916 0.949
N -0.588 -0.036 0.824
C -0.172 -1.432 0.685
C -0.711 -0.697 -0.481
N 0.220 -0.344 -1.508
H 1.432 0.581 0.477
H 0.689 1.089 2.009
H -0.777 -2.153 1.214
H 0.894 -1.628 0.663
H -1.747 -0.852 -0.757
H 0.480 -1.150 -2.057
H -0.169 0.351 -2.131

14
N#CC[N@]1C[C@@H]1N conformer 2, 0.70 kcal/mol
N -2.438 2.525 0.433
C -1.846 1.544 0.582
C -1.097 0.293 0.739
N 0.329 0.566 0.634
C 0.814 0.726 -0.738
C 1.149 -0.495 0.024
N 0.527 -1.715 -0.387
H -1.451 -0.423 -0.007
H -1.307 -0.117 1.726
H 1.545 1.506 -0.889
H 0.085 0.601 -1.531
H 2.123 -0.560 0.494
H 0.814 -1.977 -1.318
H 0.755 -2.474 0.238

14
N#CC[N@]1C[C@@H]1N conformer 3, 1.05 kcal/mol
N 0.462 -2.531 -0.709
C -0.319 -1.685 -0.593
C -1.271 -0.563 -0.475
N -0.705 0.772 -0.410
C 0.686 0.977 -0.838
C 0.347 1.061 0.594
N 0.874 0.118 1.514
H -1.929 -0.612 -1.342
H -1.884 -0.731 0.411
H 0.863 1.867 -1.425
H 1.250 0.103 -1.144
H 0.209 2.038 1.033
H 1.164 -0.752 1.096
H 0.254 -0.061 2.289

14
N#CC[N@]1C[C@@H]1N conformer 4, 1.48 kcal/mol
N -0.067 2.473 1.948
C 0.339 1.463 1.558
C 0.843 0.193 1.023
N -0.268 -0.681 0.695
C -0.042 -1.551 -0.468
C -0.959 -0.405 -0.590
N -0.646 0.673 -1.458
H 1.495 0.429 0.174
H 1.457 -0.290 1.782
H -0.414 -2.561 -0.377
H 0.913 -1.457 -0.975
H -2.021 -0.582 -0.509
H -0.959 1.563 -1.098
H 0.329 0.732 -1.706

**CC(C)S[C@H](C#N)N(CC#Cc1nn[nH]n1)[C@H]1CC[C@H]1Cl**

- 1: C1-C2-S4-C5 86°; C2-S4-C5-C6 60°; S4-C5-N8-C9 -67°; C5-N8-C9-C10 -65°; C5-N8-C17-C18 171°, 0.00
- 2: C1-C2-S4-C5 46°; C2-S4-C5-C6 -170°; S4-C5-N8-C9 57°; C5-N8-C9-C10 78°; C5-N8-C17-C18 57°, 0.01
- 3: C1-C2-S4-C5 -91°; C2-S4-C5-C6 -173°; S4-C5-N8-C9 66°; C5-N8-C9-C10 -169°; C5-N8-C17-C18 42°, 0.14
- 4: C1-C2-S4-C5 149°; C2-S4-C5-C6 69°; S4-C5-N8-C9 -69°; C5-N8-C9-C10 -66°; C5-N8-C17-C18 172°, 0.29
- 5: C1-C2-S4-C5 155°; C2-S4-C5-C6 -163°; S4-C5-N8-C9 56°; C5-N8-C9-C10 74°; C5-N8-C17-C18 57°, 0.39

**CC(C)S[C@H](C#N)N(CC#Cc1nn[nH]n1)[C@H]1CC[C@@H]1Cl**

- 1: C1-C2-S4-C5 -170°; C2-S4-C5-C6 -103°; S4-C5-N8-C9 -64°; C5-N8-C9-C10 -51°; C5-N8-C17-C18 69°, 0.00
- 2: C1-C2-S4-C5 59°; C2-S4-C5-C6 -92°; S4-C5-N8-C9 -71°; C5-N8-C9-C10 -61°; C5-N8-C17-C18 67°, 0.74
- 3: C1-C2-S4-C5 -97°; C2-S4-C5-C6 37°; S4-C5-N8-C9 55°; C5-N8-C9-C10 67°; C5-N8-C17-C18 59°, 1.50
- 4: C1-C2-S4-C5 58°; C2-S4-C5-C6 -96°; S4-C5-N8-C9 -72°; C5-N8-C9-C10 -64°; C5-N8-C17-C18 66°, 1.57
- 5: C1-C2-S4-C5 -67°; C2-S4-C5-C6 -157°; S4-C5-N8-C9 -164°; C5-N8-C9-C10 66°; C5-N8-C17-C18 91°, 1.92

**CC(C)S[C@H](C#N)N(CC#Cc1nn[nH]n1)[C@@H]1CC[C@@H]1Cl**

- 1: C1-C2-S4-C5 81°; C2-S4-C5-C6 -168°; S4-C5-N8-C9 65°; C5-N8-C9-C10 -160°; C5-N8-C17-C18 166°, 0.00
- 2: C1-C2-S4-C5 82°; C2-S4-C5-C6 -167°; S4-C5-N8-C9 66°; C5-N8-C9-C10 -160°; C5-N8-C17-C18 166°, 0.11
- 3: C1-C2-S4-C5 178°; C2-S4-C5-C6 -43°; S4-C5-N8-C9 64°; C5-N8-C9-C10 76°; C5-N8-C17-C18 169°, 1.43
- 4: C1-C2-S4-C5 -167°; C2-S4-C5-C6 -158°; S4-C5-N8-C9 53°; C5-N8-C9-C10 -87°; C5-N8-C17-C18 -50°, 1.54
- 5: C1-C2-S4-C5 60°; C2-S4-C5-C6 -86°; S4-C5-N8-C9 69°; C5-N8-C9-C10 -77°; C5-N8-C17-C18 -58°, 2.05

**Nc1ccc(C(=O)Cc2cccs2)cc1**

- 1: H16-N1-C2-C3 25°; C4-C5-C6-O7 -178°; C5-C6-C8-C9 -75°; C6-C8-C9-C10 -40°, 0.00
- 2: H16-N1-C2-C3 24°; C4-C5-C6-O7 2°; C5-C6-C8-C9 -73°; C6-C8-C9-C10 -37°, 0.04
- 3: H16-N1-C2-C3 -24°; C4-C5-C6-O7 0°; C5-C6-C8-C9 -77°; C6-C8-C9-C10 129°, 0.33
- 4: H16-N1-C2-C3 24°; C4-C5-C6-O7 180°; C5-C6-C8-C9 75°; C6-C8-C9-C10 -129°, 0.36